Conformers of C=CCC(=O)c1cccc(CO)c1 (calculated, isolated molecules, atoms numbered as in the SMILES, hydrogens last, ±0.4 kJ/mol)

| conformer | shape | ΔE (kJ/mol) |
| --- | --- | --- |
| 1 | C1-C2-C3-C4 -124°; C2-C3-C4-O5 -99°; C3-C4-C6-C7 -176°; C9-C10-C11-O12 144°; C10-C11-O12-H24 -58° | 0.00 |
| 2 | C1-C2-C3-C4 -129°; C2-C3-C4-O5 -2°; C3-C4-C6-C7 3°; C9-C10-C11-O12 54°; C10-C11-O12-H24 59° | 0.08 |
| 3 | C1-C2-C3-C4 130°; C2-C3-C4-O5 4°; C3-C4-C6-C7 178°; C9-C10-C11-O12 -142°; C10-C11-O12-H24 61° | 0.26 |
| 4 | C1-C2-C3-C4 -129°; C2-C3-C4-O5 -5°; C3-C4-C6-C7 -179°; C9-C10-C11-O12 -178°; C10-C11-O12-H24 -180° | 2.41 |
| 5 | C1-C2-C3-C4 129°; C2-C3-C4-O5 3°; C3-C4-C6-C7 0°; C9-C10-C11-O12 16°; C10-C11-O12-H24 -177° | 2.64 |